Calculated enthalpies of homolysis of Nc1ccnnc1Cc1nccs1 (isolated molecules, 298.15 K, ±0.02 eV)

| bond | radicals formed | enthalpy of homolysis (eV) |
| --- | --- | --- |
| C-H | Nc1ccnnc1[CH]c1nccs1 + [H] (hydrogen atom) | 3.594 |
| C-C | Nc1[c]nncc1 + [CH2]c1nccs1 | 3.942 |
| C-C | [CH2]c1nnccc1N + [c]1nccs1 | 4.233 |
| N-H | [NH]c1ccnnc1Cc1nccs1 + [H] (hydrogen atom) | 4.277 |
| C-H | Nc1c[c]nnc1Cc1nccs1 + [H] (hydrogen atom) | 4.722 |
| C-N | [NH2] (amino radical) + [c]1ccnnc1Cc1nccs1 | 4.775 |
| C-H | Nc1[c]cnnc1Cc1nccs1 + [H] (hydrogen atom) | 4.860 |
| C-H | Nc1ccnnc1Cc1n[c]cs1 + [H] (hydrogen atom) | 4.981 |
| C-H | Nc1ccnnc1Cc1nc[c]s1 + [H] (hydrogen atom) | 5.155 |